Computed geometry (gas phase, Å, at the energy minimum)

CO[C@@H]1C[C@@H](Cc2ccccc2)CCC1=O, C14H18O2

34
CO[C@@H]1C[C@@H](Cc2ccccc2)CCC1=O
H -2.7320 -0.2571 0.0508
H -2.9340 -2.7866 -3.0932
H -1.1781 -3.0236 -3.1845
H 1.5486 -0.4568 0.3983
H 1.4409 1.1406 3.0681
C 2.6773 2.6568 2.1866
H -2.7578 -2.6297 -0.7697
H 3.4307 2.5939 2.9591
H -1.9386 -1.6945 -4.0852
H -0.7067 0.5215 2.2811
C 0.7300 2.8100 0.2173
C -0.6289 0.9908 1.2968
H -0.4783 0.3801 -0.7516
H 1.4773 -2.8393 -0.4587
H 0.7991 -1.6788 -1.6200
C 0.6673 -2.1357 -0.6363
C -1.9723 -2.2723 -3.1667
C 1.5536 1.8380 2.2476
H 0.5553 -1.4848 1.4181
C -0.6396 -2.8829 -0.6339
C -1.8669 -1.9970 -0.8355
C 1.8494 3.6298 0.1511
O -0.7365 -4.0752 -0.4415
C 2.8289 3.5544 1.1369
H -1.5384 1.5789 1.1512
H -0.0294 2.8751 -0.5520
H 1.9573 4.3279 -0.6672
C -0.5763 -0.1020 0.2252
O -1.8076 -1.3589 -2.0989
C 0.5675 1.9017 1.2653
C 0.6207 -1.0283 0.4245
H -2.0092 -1.3792 1.2044
C -1.8737 -0.9081 0.2258
H 3.7005 4.1912 1.0869

Rotational constants (GHz): 1.211, 0.251, 0.238

COc1ccc(N2C[C@@H]2N(C)C)cc1, C11H16N2O

30
COc1ccc(N2C[C@@H]2N(C)C)cc1
H -3.3100 -2.9688 -0.2530
H -1.1734 -1.6041 -0.3718
C 0.1689 0.5974 -0.1289
C -1.8408 -0.7492 -0.5183
C -1.6248 0.0646 -1.7366
H -4.0932 -0.9717 1.8924
H -0.8382 -0.2409 -2.4154
H -2.4697 0.5817 -2.1670
H -0.0224 -0.4689 1.7258
C -3.0838 -0.9241 1.4878
H -2.5270 -1.8044 1.8459
H 0.6835 1.6991 -1.8878
C 2.4015 1.3858 -0.6398
C -3.8204 -2.0281 -0.5103
H 5.1496 1.1416 -0.8534
H -3.8651 -1.9462 -1.5951
H 4.7686 2.6441 0.0231
H 2.3789 -0.2629 2.3084
C 2.8764 0.8342 0.5441
N -3.1491 -0.8630 0.0379
H 6.0363 1.5563 0.6292
N -1.2163 0.5506 -0.4168
O 4.1732 0.8927 0.9611
C 0.6571 0.0461 1.0596
H 3.0590 1.9112 -1.3150
H -2.5997 -0.0236 1.8600
H -4.8363 -2.0744 -0.1229
C 5.0722 1.6013 0.1338
C 1.9945 0.1615 1.3919
C 1.0505 1.2621 -0.9688

Rotational constants (GHz): 2.184, 0.293, 0.269

CNc1cc(OC(F)(F)F)nc2c1[C@@H](CN)[C@](C(C)C)(N(C)C)S2, C15H23F3N4OS

47
CNc1cc(OC(F)(F)F)nc2c1[C@@H](CN)[C@](C(C)C)(N(C)C)S2
H -1.8184 3.6824 1.9758
O 4.5379 -0.6472 -1.2164
F 6.3618 -1.2458 -2.1746
N -0.0145 -2.3195 -1.6375
H -0.7479 -2.5494 -0.9816
N -0.8537 -2.6773 1.2470
F 4.5561 -1.3557 -3.3348
C -0.7235 -0.3337 0.5516
H -1.6607 2.0140 -2.1859
H -2.0786 3.0193 3.5827
C -3.1322 1.3029 1.7348
H -2.3468 0.7701 -1.1533
C 5.0683 -1.4975 -2.1089
H -1.9380 -1.1519 2.1397
S 1.0329 1.3887 1.5762
C 0.3622 -3.3923 -2.5328
C 3.1842 -0.6845 -0.9010
C 0.6137 -0.5866 -0.0876
C 2.2852 -1.5441 -1.5128
C -1.9634 1.7843 -1.1628
H 0.1198 -2.9494 1.1755
C -0.9399 -1.2919 1.7285
C -0.4240 3.3534 -0.3021
H -0.1165 3.6193 -1.3149
H -1.5243 -0.5259 -0.1611
N 2.9012 0.2007 0.0353
H -0.4457 3.1292 2.9356
H 0.4157 3.5281 0.3622
H -3.3103 0.3479 1.2409
C 0.9455 -1.5076 -1.0879
H -2.7892 2.4605 -0.9063
H -0.5336 -3.9437 -2.8034
H 0.7965 -2.9897 -3.4466
C -1.6642 1.5153 2.1037
H 2.5972 -2.2288 -2.2808
N -0.8080 1.9533 -0.2976
H -1.4112 0.8197 2.9069
H -3.4872 2.0918 1.0746
H -1.2473 4.0240 -0.0233
C -1.4830 2.9198 2.6750
H -1.2699 -3.3009 1.9253
F 4.9116 -2.7793 -1.7654
H -0.2157 -1.0694 2.5175
C 1.6226 0.2266 0.3987
H -3.7433 1.3312 2.6372
H 1.0810 -4.0866 -2.0859
C -0.7023 1.1764 0.9407

Rotational constants (GHz): 0.407, 0.130, 0.116

C#Cc1cnc(S(=O)(=O)[C@@H]2CCC[C@@H]3C[C@@H](OCC)CC[C@H]32)cn1, C18H24N2O3S

48
C#Cc1cnc(S(=O)(=O)[C@@H]2CCC[C@@H]3C[C@@H](OCC)CC[C@H]32)cn1
H -1.7696 2.1134 3.1901
H -0.3996 -2.9442 -1.8406
C 4.8306 1.0232 -6.8056
H 0.1146 1.2853 1.8323
H -0.1527 -1.2122 1.4801
N 2.4619 1.1587 -2.6161
H -0.8643 2.4022 0.9080
C 0.4694 -1.2313 5.5032
O 0.6757 2.8964 -0.8063
C -0.8295 -1.2499 4.7341
H -2.9222 1.5655 1.9770
C 0.0464 0.3132 -0.7779
C -0.2279 -2.1621 -1.1003
C -1.3135 -2.1752 -0.0380
H -2.2915 -2.0533 -0.5160
H 1.3114 -1.3504 4.8239
H -0.0878 2.2497 -4.5146
C -1.1131 -1.0553 0.9738
H 0.5843 -0.2867 6.0307
H -1.3314 -3.1365 0.4802
H -3.1818 -0.9256 1.5520
H -0.9476 -2.2077 4.2164
C 1.2573 1.6036 -2.9646
H -2.2512 -2.0776 2.4880
H 1.0326 0.2243 -0.3140
C -2.2111 -1.0863 2.0318
C -0.8634 1.4148 1.3628
C 3.0006 1.3305 -4.9335
O -0.8057 -0.1804 3.8118
H -2.8559 -0.0376 3.8022
H -1.6845 -1.1327 5.4109
N 1.7843 1.7736 -5.2707
O -1.1810 2.1092 -2.2598
H 5.5709 0.8984 -7.5567
H 0.7409 -2.3672 -0.6362
H 0.6139 -0.8090 -2.5440
C 0.9066 1.9023 -4.2747
H -2.0093 0.4946 -0.2114
C 3.3324 1.0165 -3.6065
H 4.3190 0.6487 -3.3608
C -1.9501 1.3533 2.4300
H -1.1215 -0.6229 -2.3143
C 3.9778 1.1727 -5.9665
C -2.0195 -0.0089 3.0923
S 0.0950 1.8858 -1.6380
C -0.1778 -0.8078 -1.7952
C -1.0532 0.3279 0.3016
H 0.4911 -2.0429 6.2291

Rotational constants (GHz): 0.518, 0.100, 0.097

C#Cc1cnc(S(=O)(=O)[C@@H]2CCC[C@@H]3C[C@H](OCC)CC[C@@H]32)cn1, C18H24N2O3S

48
C#Cc1cnc(S(=O)(=O)[C@@H]2CCC[C@@H]3C[C@H](OCC)CC[C@@H]32)cn1
H -3.2276 -1.2842 1.1008
N 1.7496 -5.6847 0.8447
O 0.8674 -2.3895 -1.6409
H 1.1048 0.9200 0.1650
H -0.8275 -0.1604 -1.8895
H -0.4566 6.9404 -1.6889
O -0.7051 4.3598 -1.3090
C -2.2867 0.6256 0.7128
H -1.9820 -0.8377 2.2542
H 0.5094 -0.9470 1.4986
H -1.8155 1.9807 -1.9402
H -1.4484 6.2521 -2.9772
H 0.7881 0.4524 -2.0755
C -0.1518 0.6236 -1.5501
H -2.9942 1.1990 1.3148
C -0.7234 1.9963 -1.9355
S 1.3817 -1.8925 -0.3954
H 0.1480 4.3532 -3.1969
H -0.4066 2.2571 -2.9446
C -0.4344 6.3318 -2.5904
C 1.5426 -4.5998 0.0983
C -1.2196 -1.6387 0.4100
N 1.7996 -3.1040 1.9462
H 1.1462 5.0329 -1.9061
H -2.6497 0.6621 -0.3179
H -0.4047 3.3667 1.1758
C -0.2887 3.0568 -0.9384
H 0.1833 6.8324 -3.3347
C 0.1398 -0.9507 0.4687
C 2.2109 -6.6074 2.9872
C 1.9797 -5.4736 2.1459
C 0.1206 4.9615 -2.2871
C 2.4146 -7.5376 3.7268
H 2.5936 -8.3687 4.3632
H 1.3425 -4.7379 -0.9541
C -0.9149 2.7707 0.4193
H -1.9443 3.1335 0.3716
O 2.6111 -1.1570 -0.3701
C 1.9939 -4.1824 2.6941
H 2.1676 -4.0370 3.7511
H -0.5901 1.1958 1.8488
C -2.2446 -0.8212 1.1923
C 0.1180 0.4993 -0.0383
H -1.1476 -2.6478 0.8212
H -1.5314 -1.7433 -0.6295
H 0.8070 3.0484 -0.8573
C 1.5817 -3.3260 0.6528
C -0.9061 1.2770 0.8035

Rotational constants (GHz): 0.668, 0.090, 0.086

C#Cc1cnc(S(=O)(=O)[C@@H]2CCC[C@H]3C[C@@H](OCC)CC[C@H]32)cn1, C18H24N2O3S

48
C#Cc1cnc(S(=O)(=O)[C@@H]2CCC[C@H]3C[C@@H](OCC)CC[C@H]32)cn1
H -3.8807 3.1154 3.9039
H -1.2784 0.6178 -2.6517
H -1.3566 2.5043 -1.0120
H -0.3362 0.5117 3.6204
H 0.2808 -1.2838 -2.2179
H -0.4857 -1.4512 2.1249
C 2.8699 -1.7732 -1.6690
C 2.9845 -3.9964 -2.0025
H -4.3253 2.6686 0.9044
H 3.6471 -0.5215 -3.2380
C -3.6771 2.7908 1.7719
C -0.1006 1.5763 0.4623
H 4.6185 -6.6848 -5.2775
O -2.8866 1.6167 1.8360
C -0.5810 2.4381 1.6334
C -0.1694 -0.7201 -1.3974
H 1.1560 0.3009 1.6478
C -1.6451 1.7842 2.5141
O 3.2458 -0.5332 0.5904
H -2.0031 -0.0589 3.5360
N 2.6148 -2.9966 -1.2129
H -1.6973 -0.6363 1.1461
H -2.0413 1.0430 -0.3331
C 4.3289 -5.8460 -4.6943
C -4.5098 2.9864 3.0242
O 2.5744 0.7771 -1.4064
C -1.1110 1.4916 -0.6835
H -5.1518 2.1226 3.1854
C -1.2005 0.4017 2.9600
C 3.6147 -3.7701 -3.2353
H 0.7956 2.0542 0.0556
H 0.3342 1.1920 -2.2492
N 3.8578 -2.5346 -3.6875
H 0.8286 -1.7670 0.2098
C -0.8182 -0.4730 1.7718
C 4.0097 -4.8811 -4.0456
C 0.7505 -0.7464 -0.1745
H 2.7861 -5.0040 -1.6648
C 3.4742 -1.5317 -2.8969
H -0.9429 3.3965 1.2548
C -0.5449 0.6885 -1.8472
H -1.8024 2.4116 3.3989
H -1.0763 -1.2619 -1.1180
H 0.2731 2.6641 2.2788
H -3.0481 3.6667 1.5878
S 2.4544 -0.4046 -0.5972
C 0.3068 0.1827 0.9674
H -5.1364 3.8730 2.9264

Rotational constants (GHz): 0.688, 0.094, 0.093